# Geometry (computed, isolated molecules, Å, at the energy minimum)

20
C6H11NO2
H 1.0413 2.8258 -0.3267
C 1.6209 1.9070 -0.5213
H -2.4554 -1.7729 -0.4204
H -0.6965 -2.4729 -1.8827
H 0.1105 0.8563 3.4061
H 2.1371 0.1830 0.6056
C -1.0037 -0.2328 -0.2790
H -0.9578 -1.2070 -2.8663
H 0.0821 -0.5611 2.3345
H -2.7408 -0.4224 -1.4755
O 2.4740 1.8475 -1.3692
C 0.6130 0.3600 2.5816
C -1.9520 -1.0724 -1.0906
H 0.7943 -0.7069 -1.2676
H 1.6355 0.1131 2.8785
O 0.6147 1.2654 1.4949
C 0.3119 -0.1577 -0.4675
N -1.4054 -1.8270 -2.2041
C 1.2218 0.7272 0.3454
H -1.4456 0.3479 0.5243

Structure: CO[C@H](C=O)/C=C/CN